**Geometry and vibrations of CCC[C@H](CN)CO, C6H15NO (computed, isolated molecules, Å, at the energy minimum)**

23
C6H15NO
C 0.183 -0.597 -0.376
H 1.816 -2.490 -1.621
C -0.422 -0.008 0.897
C 0.160 1.360 1.249
O 0.091 2.287 0.183
H -3.385 1.169 -0.123
H 1.964 -0.952 -2.467
C 2.231 -1.484 -1.553
H 1.213 1.265 1.511
H -2.337 0.409 1.768
H -2.339 -0.964 0.665
C 1.696 -0.755 -0.330
H 1.978 -1.298 0.576
H 3.317 -1.571 -1.524
C -1.946 0.047 0.816
H -0.069 0.037 -1.229
H -2.274 0.577 -1.141
H -0.361 1.747 2.134
H 2.159 0.231 -0.264
H -0.274 -1.575 -0.558
N -2.396 0.987 -0.224
H -0.178 -0.678 1.730
H -0.827 2.255 -0.120

Harmonic vibrations (cm^-1): 71, 84, 112, 180, 192, 248, 268, 271, 308, 344, 413, 495, 655, 707, 764, 799, 872, 895, 920, 939, 980, 1007, 1050, 1073, 1101, 1106, 1125, 1170, 1218, 1240, 1269, 1301, 1320, 1341, 1371, 1380, 1398, 1415, 1417, 1429, 1478, 1488, 1500, 1508, 1510, 1515, 1526, 1657, 2986, 2992, 3008, 3013, 3026, 3033, 3060, 3072, 3080, 3092, 3108, 3114, 3507, 3590, 3681
Zero-point energy: 134.1 kcal/mol
Entropy at 298.15 K (vibrations below 60 cm^-1 counted as 60): 403.9 J/(mol K)
Rotational constants (GHz): 2.876, 1.168, 1.018